Bonds broken and formed, calculated (gas phase, 298.15 K, bond dissociation enthalpies in kJ/mol, machine-learned potential, ±1.9 kJ/mol)

CCNOC(C)=O + hydrogen bromide, Br -> CCNBr + acetic acid, CC(=O)O: ΔH -62 kJ/mol
  broken: N-O in CCNOC(C)=O 238, Br-H in hydrogen bromide, Br 365
  formed: N-Br in CCNBr 208, O-H in acetic acid, CC(=O)O 457